Bonds broken and formed (computed, isolated molecules, 298.15 K, bond dissociation enthalpies in kcal/mol, machine-learned potential, ±0.6 kcal/mol)

C=C(C)CC(=O)c1ccc([N+](=O)[O-])cc1 + CCl (chloromethane) → C=C(C)C (isobutene) + O=C(CCl)c1ccc([N+](=O)[O-])cc1
Broken: C-C in C=C(C)CC(=O)c1ccc([N+](=O)[O-])cc1 92.6, C-Cl in CCl (chloromethane) 83.6
Formed: C-C in C=C(C)C (isobutene) 99.2, C-Cl in O=C(CCl)c1ccc([N+](=O)[O-])cc1 75.0
ΔH = 176.2 - 174.2 = 2.0 kcal/mol

C=CC(=O)CC(=C)C + N (ammonia) → CN (methylamine) + C=CCC(=O)C=C
Broken: C-C in C=CC(=O)CC(=C)C 99.8, N-H in N (ammonia) 107.2
Formed: C-N in CN (methylamine) 84.2, C-H in C=CCC(=O)C=C 108.1
ΔH = 207.0 - 192.3 = 14.7 kcal/mol